## Vibrations, calculated (gas phase, harmonic)

### NN[C@@]1(NC(=O)c2cccc(C(=O)O)c2)NC[C@@H]2CCCC[C@@H]21, C16H22N4O3

Harmonic vibrations (cm^-1): 17, 24, 39, 51, 76, 93, 129, 142, 144, 162, 179, 192, 229, 261, 272, 290, 325, 339, 348, 370, 383, 385, 406, 421, 437, 463, 478, 493, 522, 556, 565, 600, 622, 642, 669, 689, 695, 714, 747, 762, 796, 799, 832, 838, 846, 858, 863, 880, 922, 926, 935, 957, 961, 963, 1000, 1002, 1011, 1016, 1030, 1065, 1068, 1079, 1100, 1104, 1116, 1121, 1124, 1149, 1158, 1170, 1179, 1189, 1206, 1217, 1244, 1252, 1280, 1284, 1305, 1314, 1321, 1327, 1343, 1346, 1348, 1354, 1371, 1376, 1389, 1396, 1402, 1405, 1453, 1459, 1491, 1494, 1500, 1509, 1517, 1520, 1526, 1544, 1634, 1652, 1675, 1703, 1799, 3004, 3014, 3021, 3027, 3034, 3043, 3055, 3073, 3076, 3082, 3085, 3091, 3178, 3201, 3216, 3227, 3455, 3474, 3522, 3579, 3641, 3781
Zero-point energy: 1003.8 kJ/mol
Entropy at 298.15 K (vibrations below 60 cm^-1 counted as 60): 610.5 J/(mol K)
Rotational constants (GHz): 0.490, 0.138, 0.129

### O=C(Br)Cc1ccc(Cl)cc1, C8H6BrClO

Harmonic vibrations (cm^-1): 22, 35, 59, 125, 215, 278, 329, 362, 376, 389, 414, 499, 542, 618, 642, 689, 744, 823, 841, 856, 948, 964, 983, 1025, 1038, 1121, 1125, 1199, 1204, 1224, 1306, 1315, 1341, 1440, 1474, 1532, 1624, 1647, 1851, 3072, 3139, 3182, 3189, 3215, 3216
Zero-point energy: 312.4 kJ/mol
Entropy at 298.15 K (vibrations below 60 cm^-1 counted as 60): 434.0 J/(mol K)
Rotational constants (GHz): 1.566, 0.297, 0.273

### O=N[C@@H](O)Cc1ccco1, C6H7NO3

Harmonic vibrations (cm^-1): 28, 60, 89, 124, 277, 293, 364, 375, 407, 573, 611, 638, 703, 751, 799, 819, 844, 881, 890, 904, 932, 999, 1030, 1103, 1139, 1179, 1191, 1239, 1249, 1304, 1313, 1382, 1413, 1431, 1466, 1547, 1596, 1643, 3051, 3076, 3132, 3260, 3270, 3293, 3682
Zero-point energy: 337.0 kJ/mol
Entropy at 298.15 K (vibrations below 60 cm^-1 counted as 60): 399.2 J/(mol K)
Rotational constants (GHz): 2.485, 1.015, 0.925

### FC[C@H]1CC[C@H](CCl)CC1, C8H14ClF

Harmonic vibrations (cm^-1): 53, 97, 115, 161, 180, 232, 254, 304, 362, 411, 437, 457, 508, 583, 767, 792, 805, 835, 910, 917, 954, 973, 1012, 1035, 1064, 1083, 1093, 1115, 1140, 1162, 1178, 1213, 1244, 1263, 1281, 1288, 1310, 1325, 1344, 1349, 1358, 1387, 1391, 1410, 1416, 1431, 1485, 1490, 1493, 1499, 1507, 1519, 3008, 3008, 3010, 3015, 3022, 3027, 3043, 3069, 3070, 3076, 3094, 3095, 3100, 3139
Zero-point energy: 554.9 kJ/mol
Entropy at 298.15 K (vibrations below 60 cm^-1 counted as 60): 418.2 J/(mol K)
Rotational constants (GHz): 3.431, 0.437, 0.402

### CP(C)C[C@@H](Cl)C(F)F, C5H10ClF2P

Harmonic vibrations (cm^-1): 32, 77, 91, 116, 177, 192, 205, 223, 245, 264, 308, 351, 423, 540, 640, 696, 703, 728, 810, 820, 844, 901, 938, 947, 973, 1093, 1109, 1167, 1194, 1246, 1287, 1318, 1333, 1361, 1394, 1420, 1452, 1468, 1468, 1478, 1483, 3026, 3029, 3034, 3090, 3104, 3114, 3114, 3119, 3130, 3147
Zero-point energy: 385.3 kJ/mol
Entropy at 298.15 K (vibrations below 60 cm^-1 counted as 60): 443.4 J/(mol K)
Rotational constants (GHz): 1.590, 0.706, 0.556